Enthalpies of homolysis of COP(=O)(Cc1ccncc1)OC (computed, isolated molecules, 298.15 K, machine-learned potential, ±2 kJ/mol)

| bond | radicals formed | enthalpy of homolysis (kJ/mol) |
| --- | --- | --- |
| C-H | COP(=O)(Cc1[c]cncc1)OC + [H] (hydrogen atom) | 475 |
| O-P | C[O] (methoxy radical) + CO[P](=O)Cc1ccncc1 | 462 |
| C-H | COP(=O)(Cc1c[c]ncc1)OC + [H] (hydrogen atom) | 449 |
| C-C | [CH2]P(=O)(OC)OC + [c]1ccncc1 | 436 |
| C-H | [CH2]OP(=O)(Cc1ccncc1)OC + [H] (hydrogen atom) | 417 |
| C-H | COP(=O)([CH]c1ccncc1)OC + [H] (hydrogen atom) | 382 |
| C-O | [CH3] (methyl radical) + COP([O])(=O)Cc1ccncc1 | 382 |
| C-P | CO[P](=O)OC + [CH2]c1ccncc1 | 342 |